**Conformers, computed (gas phase, atoms numbered as in the SMILES, hydrogens last, from a machine-learned potential, ±0.4 kJ/mol)**

COC(=O)c1ccc(CN[C@]2([N+](=O)[O-])OCC[C@H]3CN[C@H]32)nn1

conformer: shape, relative energy (kJ/mol)
1: C1-O2-C3-O4 0°; O2-C3-C5-C6 -3°; C7-C8-C9-N10 -159°; C8-C9-N10-C11 -173°; C9-N10-C11-N12 58°, 0.0
2: C1-O2-C3-O4 0°; O2-C3-C5-C6 180°; C7-C8-C9-N10 25°; C8-C9-N10-C11 88°; C9-N10-C11-N12 65°; hydrogen bond N20-H···O13 2.24 Å, 2.9
3: C1-O2-C3-O4 0°; O2-C3-C5-C6 -178°; C7-C8-C9-N10 -107°; C8-C9-N10-C11 86°; C9-N10-C11-N12 60°; hydrogen bond N20-H···O14 2.22 Å, 8.9
4: C1-O2-C3-O4 0°; O2-C3-C5-C6 178°; C7-C8-C9-N10 19°; C8-C9-N10-C11 100°; C9-N10-C11-N12 -170°, 9.2
5: C1-O2-C3-O4 0°; O2-C3-C5-C6 -4°; C7-C8-C9-N10 -51°; C8-C9-N10-C11 161°; C9-N10-C11-N12 56°; hydrogen bond N20-H···O13 2.21 Å, 11.0

COC(=O)c1ccc(CN[C@]2([N+](=O)[O-])OCC[C@@H]3CN[C@H]32)nn1

1: C1-O2-C3-O4 0°; O2-C3-C5-C6 -179°; C7-C8-C9-N10 -54°; C8-C9-N10-C11 -95°; C9-N10-C11-N12 -76°, 0.0
2: C1-O2-C3-O4 0°; O2-C3-C5-C6 176°; C7-C8-C9-N10 -55°; C8-C9-N10-C11 -94°; C9-N10-C11-N12 -76°, 0.1
3: C1-O2-C3-O4 0°; O2-C3-C5-C6 179°; C7-C8-C9-N10 -170°; C8-C9-N10-C11 82°; C9-N10-C11-N12 179°; N10 on C11 equatorial; N12 on C11 axial; C19 on C18 equatorial; N20 on C21 equatorial, 0.6
4: C1-O2-C3-O4 0°; O2-C3-C5-C6 -179°; C7-C8-C9-N10 -155°; C8-C9-N10-C11 -173°; C9-N10-C11-N12 59°, 2.1
5: C1-O2-C3-O4 -1°; O2-C3-C5-C6 178°; C7-C8-C9-N10 -148°; C8-C9-N10-C11 81°; C9-N10-C11-N12 73°, 8.9

CO[C@H]1CSCc2cc(S(N)(=O)=O)cnc21

1: C1-O2-C3-C4 170°; C8-C9-S10-N11 -84°; C9-S10-N11-H26 -110°, 0.0
2: C1-O2-C3-C4 170°; C8-C9-S10-N11 81°; C9-S10-N11-H26 -125°, 0.8
3: C1-O2-C3-C4 63°; C8-C9-S10-N11 85°; C9-S10-N11-H26 109°, 5.2
4: C1-O2-C3-C4 62°; C8-C9-S10-N11 -83°; C9-S10-N11-H26 -109°, 5.4
5: C1-O2-C3-C4 140°; C8-C9-S10-N11 84°; C9-S10-N11-H26 109°, 6.3

N[C@H]1CC[C@H](S)[C@H]2SC[C@H](NO)[C@H]3NCC[C@]132

1: H18-N1-C2-C3 -50°; C4-C5-S6-H26 -174°; C9-C10-N11-O12 74°; C10-N11-O12-H32 -128°; hydrogen bond N14-H···N1 2.13 Å, 0.0
2: H18-N1-C2-C3 29°; C4-C5-S6-H26 -174°; C9-C10-N11-O12 -70°; C10-N11-O12-H32 127°; hydrogen bond N14-H···N1 2.24 Å, 6.1
3: H18-N1-C2-C3 66°; C4-C5-S6-H26 46°; C9-C10-N11-O12 155°; C10-N11-O12-H32 56°; N1 on C2 equatorial; S6 on C5 equatorial; S8 on C7 equatorial; C16 on C17 axial; C13 on C17 equatorial; C5 on C7 equatorial; N11 on C10 equatorial; N14 on C13 equatorial; C16 on C17 axial; C2 on C17 equatorial; hydrogen bond O12-H···N14 1.90 Å; hydrogen bond N14-H···N1 2.09 Å, 9.8
4: H18-N1-C2-C3 -162°; C4-C5-S6-H26 -70°; C9-C10-N11-O12 -51°; C10-N11-O12-H32 -126°; N1 on C2 equatorial; S6 on C5 equatorial; S8 on C7 equatorial; C16 on C17 axial; C13 on C17 equatorial; C5 on C7 equatorial; N11 on C10 equatorial; N14 on C13 equatorial; C16 on C17 axial; C2 on C17 equatorial; hydrogen bond N1-H···N14 2.06 Å, 11.6
5: H18-N1-C2-C3 66°; C4-C5-S6-H26 -72°; C9-C10-N11-O12 155°; C10-N11-O12-H32 57°; N1 on C2 equatorial; S6 on C5 equatorial; S8 on C7 equatorial; C16 on C17 axial; C13 on C17 equatorial; C5 on C7 equatorial; N11 on C10 equatorial; N14 on C13 equatorial; C16 on C17 axial; C2 on C17 equatorial; hydrogen bond O12-H···N14 1.91 Å; hydrogen bond N14-H···N1 2.08 Å, 12.2

N[C@H]1CC[C@H](S)[C@@H]2SC[C@H](NO)[C@H]3NCC[C@]123

1: H18-N1-C2-C3 43°; C4-C5-S6-H26 -174°; C9-C10-N11-O12 -77°; C10-N11-O12-H32 129°, 0.0
2: H18-N1-C2-C3 49°; C4-C5-S6-H26 171°; C9-C10-N11-O12 -78°; C10-N11-O12-H32 130°, 0.5
3: H18-N1-C2-C3 49°; C4-C5-S6-H26 78°; C9-C10-N11-O12 167°; C10-N11-O12-H32 87°; hydrogen bond O12-H···N14 2.15 Å, 1.2
4: H18-N1-C2-C3 49°; C4-C5-S6-H26 -59°; C9-C10-N11-O12 167°; C10-N11-O12-H32 89°; hydrogen bond O12-H···N14 2.18 Å, 4.5
5: H18-N1-C2-C3 165°; C4-C5-S6-H26 65°; C9-C10-N11-O12 -78°; C10-N11-O12-H32 128°, 6.3

C=C(C)CC(=O)N(C)CSC

1: C1-C2-C4-C5 -124°; C2-C4-C5-O6 -90°; C4-C5-N7-C8 -1°; C5-N7-C9-S10 110°; N7-C9-S10-C11 -63°, 0.0
2: C1-C2-C4-C5 -125°; C2-C4-C5-O6 -103°; C4-C5-N7-C8 4°; C5-N7-C9-S10 -106°; N7-C9-S10-C11 67°, 1.3
3: C1-C2-C4-C5 4°; C2-C4-C5-O6 -101°; C4-C5-N7-C8 5°; C5-N7-C9-S10 -103°; N7-C9-S10-C11 66°, 3.0
4: C1-C2-C4-C5 -115°; C2-C4-C5-O6 8°; C4-C5-N7-C8 8°; C5-N7-C9-S10 -102°; N7-C9-S10-C11 64°, 4.1
5: C1-C2-C4-C5 112°; C2-C4-C5-O6 1°; C4-C5-N7-C8 9°; C5-N7-C9-S10 -102°; N7-C9-S10-C11 66°, 4.1